Computed conformers of F[C@@H]1CCCOC[C@H]1Cl (isolated molecules, atoms numbered as in the SMILES, hydrogens last, from a machine-learned potential, ±0.1 kcal/mol)

| conformer | shape | relative energy (kcal/mol) |
| --- | --- | --- |
| 1 | differs in other angles | 0.00 |
| 2 | differs in other angles | 1.55 |
| 3 | differs in other angles | 2.71 |
| 4 | differs in other angles | 3.32 |
| 5 | differs in other angles | 3.45 |